## Enthalpies of homolysis, computed (gas phase, 298.15 K, machine-learned potential, ±2 kJ/mol)

### CC(=O)c1cnccn1

bond: radicals formed, enthalpy of homolysis (kJ/mol)
C-C: methyl radical ([CH3]) + O=[C]c1cnccn1, 371
C-C: acetyl radical (C[C]=O) + [c]1cnccn1, 389
C-H: [CH2]C(=O)c1cnccn1 + hydrogen atom ([H]), 400
C-H: CC(=O)c1[c]nccn1 + hydrogen atom ([H]), 457
C-H: CC(=O)c1cn[c]cn1 + hydrogen atom ([H]), 451
C-H: CC(=O)c1cnc[c]n1 + hydrogen atom ([H]), 451

### CCc1cnc(F)cn1

C-C: methyl radical ([CH3]) + [CH2]c1cnc(F)cn1, 332
C-C: ethyl radical ([CH2]C) + Fc1cn[c]cn1, 425
C-F: CCc1cn[c]cn1 + fluorine atom ([F]), 523
C-H: [CH2]Cc1cnc(F)cn1 + hydrogen atom ([H]), 428
C-H: C[CH]c1cnc(F)cn1 + hydrogen atom ([H]), 367
C-H: CCc1[c]nc(F)cn1 + hydrogen atom ([H]), 454
C-H: CCc1cnc(F)[c]n1 + hydrogen atom ([H]), 451